**Geometry (calculated, isolated molecules, Å, at the energy minimum)**

24
C9H9FN2O3
H 2.64 2.68 2.07
C -0.45 -0.94 -0.46
C -1.64 1.27 -1.68
H 0.22 -1.21 2.15
H 0.03 -1.80 -0.01
F 2.28 -2.02 0.79
N -2.88 -0.22 -3.20
H 3.19 -0.57 1.85
C -1.93 -0.02 -2.10
N 1.42 1.69 1.09
H 1.09 -0.01 3.11
H 2.52 -1.94 2.78
C 0.82 0.55 1.08
H -1.59 -2.12 -1.87
H -2.12 2.10 -2.17
C -1.35 -1.13 -1.51
C 2.35 -1.25 1.95
O -3.39 0.77 -3.69
C -0.75 1.45 -0.64
H -0.51 2.44 -0.29
C 1.05 -0.50 2.13
O -3.10 -1.37 -3.55
C -0.14 0.35 -0.02
O 2.29 1.80 2.18

Structure: O=[N+]([O-])c1ccc(/C(CCF)=N/O)cc1

26
C10H10N2O4
C -2.32 -0.35 -0.80
C 1.33 -0.52 0.50
H -2.35 -2.76 3.09
C -2.61 -0.22 0.63
C 2.31 0.28 -1.51
C 2.23 -0.70 -0.54
H 1.61 2.16 -2.27
H -3.60 -0.50 0.98
C 1.52 1.42 -1.49
H -1.30 -0.51 -1.12
C -1.54 -0.29 1.65
N 3.26 0.11 -2.62
O -2.50 -2.16 2.35
O 3.30 0.98 -3.47
O 3.95 -0.90 -2.62
H 0.05 0.67 2.65
H -0.02 2.45 -0.41
H 2.86 -1.57 -0.60
N -1.47 -1.22 2.53
H -3.10 -0.72 -1.46
C 0.62 1.58 -0.44
H -0.93 1.75 1.64
C 0.52 0.61 0.56
C -0.47 0.76 1.70
O -2.58 0.93 -0.22
H 1.24 -1.28 1.27

Structure: O=[N+]([O-])c1ccc(C/C(=N/O)[C@@H]2CO2)cc1

28
C10H12N2O4
N 1.38 1.87 1.28
N -3.88 -1.49 -1.96
H 2.11 -0.11 -1.16
O 2.80 0.63 3.44
C 1.35 0.59 -0.82
C -1.44 -1.78 -1.86
C 1.83 -0.46 1.48
H 2.82 -0.82 1.19
H -3.30 0.96 -1.11
C -2.42 0.35 -1.24
C 1.79 -0.25 2.99
O -3.97 -2.66 -2.31
H 0.80 0.10 3.29
H 1.04 3.69 1.02
C -1.15 0.84 -0.97
H 2.59 1.49 3.06
H 1.50 1.54 -1.32
H 0.69 -1.90 -1.73
H 1.97 -1.20 3.48
C 1.51 0.76 0.67
O -4.83 -0.73 -1.83
H 1.11 -1.24 1.21
H -1.59 -2.80 -2.20
O 1.05 2.94 0.42
H -1.02 1.86 -0.62
C -0.02 0.04 -1.14
C -0.18 -1.27 -1.59
C -2.54 -0.96 -1.68

Structure: O=[N+]([O-])c1ccc(C/C(CCO)=N\O)cc1